Bond strengths of CSCOCC(N)=O, calculated (isolated molecules, 298.15 K, ±1.9 kJ/mol)

bond: radicals formed; bond dissociation enthalpy (kJ/mol)
C-S: C[S] + [CH2]OCC(N)=O; 300
C-S: [CH3] + NC(=O)COC[S]; 312
C-O: [CH2]SC + NC(=O)C[O]; 330
C-O: CSC[O] + [CH2]C(N)=O; 343
C-C: [CH2]OCSC + N[C]=O; 356
C-H: CSCO[CH]C(N)=O + [H]; 376
C-H: CS[CH]OCC(N)=O + [H]; 392
C-H: [CH2]SCOCC(N)=O + [H]; 397
C-N: CSCOC[C]=O + [NH2]; 420
N-H: CSCOCC([NH])=O + [H]; 479